Geometry (calculated, isolated molecules, Å, at the energy minimum)

CP(C)[C@@H](CCc1nnno1)[C@@H]1CC[C@](O)(Cl)CN(C=O)[C@@H]1S, C13H22ClN4O3PS

Rotational constants (GHz): 0.288, 0.137, 0.115

45
CP(C)[C@@H](CCc1nnno1)[C@@H]1CC[C@](O)(Cl)CN(C=O)[C@@H]1S C13H22ClN4O3PS
H -1.164 -0.889 -2.177
C -1.721 -0.585 2.900
C 0.982 -0.071 -1.395
C -1.734 -3.373 -1.411
H 0.558 0.296 -2.330
H -0.656 -1.578 0.315
C -1.852 -0.878 -1.334
O 1.923 1.808 3.254
H 0.900 2.796 -0.671
H -2.765 1.964 0.248
Cl 4.446 2.105 -0.950
H -1.337 -1.604 2.909
H 2.350 3.497 0.019
H 2.934 -0.087 -0.457
N 1.704 1.791 0.988
S 1.694 -0.901 1.618
H -0.932 0.086 3.237
O 2.346 2.481 -2.493
P -2.428 -0.229 1.242
H -1.527 2.081 1.517
C -2.629 -2.190 -1.337
H 0.125 0.837 1.873
H 2.887 2.111 -3.196
H -0.400 1.326 -0.489
C 2.453 0.346 -1.330
C 0.826 0.622 1.075
C 1.866 2.556 -0.228
N -0.470 -3.401 -1.708
C -2.468 1.608 1.235
H -3.235 1.926 1.940
H -2.557 -0.062 -1.510
N -0.141 -4.739 -1.655
C 2.678 1.844 -1.303
C 0.063 0.372 -0.225
C -1.093 -0.630 -0.013
N -1.116 -5.452 -1.351
H -3.251 -2.277 -0.445
O -2.229 -4.579 -1.171
H -2.543 -0.531 3.614
H 1.934 -0.431 2.848
H -3.302 -2.236 -2.196
H 2.781 3.194 2.038
H 2.971 -0.054 -2.205
H 0.965 -1.162 -1.453
C 2.163 2.295 2.165

CP(C)[C@@](CO)(C(=O)O/C=N/O)[C@H](Oc1cnnnc1)C(F)(F)F, C11H14F3N4O5P

Rotational constants (GHz): 0.311, 0.203, 0.157

38
CP(C)[C@@](CO)(C(=O)O/C=N/O)[C@H](Oc1cnnnc1)C(F)(F)F C11H14F3N4O5P
H -1.283 -2.102 -3.095
H 0.903 2.495 2.558
C -1.692 2.440 0.454
C -1.217 -1.526 -2.171
C -0.744 1.901 1.302
O 1.615 -3.038 1.343
N 1.251 2.652 -1.318
C 0.146 2.808 1.852
H 2.375 -2.465 1.200
F -2.078 -1.451 2.647
N 0.128 4.094 1.521
N -1.678 3.741 0.145
C 1.747 1.503 -1.138
H -1.428 0.050 -0.172
H -0.724 -0.579 -2.390
H -2.235 -1.348 -1.830
C 0.097 -1.350 0.434
O -0.603 0.595 1.650
H 1.758 4.390 -1.696
O 2.237 3.557 -1.693
O 2.388 -0.565 0.383
H 1.135 -3.280 -2.749
F -3.280 -0.113 1.473
P -0.300 -2.582 -0.976
H 1.666 -1.684 -2.208
H -0.288 -2.843 1.940
H 2.049 -3.137 -1.246
C 0.531 -2.192 1.651
C 1.244 -0.453 0.033
F -2.765 -2.057 0.695
C -1.079 -0.407 0.751
H 2.788 1.221 -1.216
O 0.827 0.531 -0.812
C -2.307 -1.029 1.409
C 1.302 -2.655 -1.871
H -2.485 1.865 -0.001
H 0.764 -1.530 2.489
N -0.767 4.542 0.651

CP(C)[C@@](CO)(C(=O)O/C=N\O)[C@@H](Oc1cnnnc1)C(F)(F)F, C11H14F3N4O5P

Rotational constants (GHz): 0.304, 0.210, 0.168

38
CP(C)[C@@](CO)(C(=O)O/C=N\O)[C@@H](Oc1cnnnc1)C(F)(F)F C11H14F3N4O5P
H -2.776 -1.344 2.225
H -2.711 0.776 0.792
C -1.794 -0.213 -2.327
H 1.412 -0.839 -0.640
C 0.025 -2.395 1.356
C 1.190 -0.386 0.325
F 3.434 0.136 0.743
O -0.858 -0.274 -1.325
O 1.037 1.021 0.209
C -2.113 -0.919 2.978
O -0.312 0.976 -3.444
C -1.920 1.296 1.335
C 1.015 2.935 -1.132
N 2.623 1.863 -2.965
C -0.140 -0.961 0.858
H -0.950 -2.771 1.658
C 1.472 1.646 -0.909
H -2.696 -0.283 3.645
H -2.733 -0.713 -2.165
N -1.581 0.407 -3.412
C 2.433 -0.623 1.200
H -0.294 1.412 -4.300
H -1.346 1.913 0.649
H -2.385 1.949 2.074
N 1.325 3.611 -2.230
C 2.334 1.152 -1.869
H 0.704 -2.430 2.211
O -2.214 -1.642 -0.147
H 0.374 3.435 -0.418
H 2.817 0.189 -1.807
C -1.186 -1.030 -0.235
H 0.578 -4.062 0.497
O 0.528 -3.136 0.255
H -1.675 -1.711 3.582
F 2.247 -0.315 2.479
F 2.843 -1.889 1.142
P -0.813 0.159 2.261
N 2.105 3.058 -3.150

CP(C)[C@@](CO)(C(=O)O/C=N\O)[C@H](Oc1cnnnc1)C(F)(F)F, C11H14F3N4O5P

Rotational constants (GHz): 0.331, 0.200, 0.156

38
CP(C)[C@@](CO)(C(=O)O/C=N\O)[C@H](Oc1cnnnc1)C(F)(F)F C11H14F3N4O5P
F -0.848 -2.444 2.378
C -0.461 -0.812 0.742
C -0.160 3.327 0.175
N 2.856 -3.431 0.497
H -2.847 2.725 0.995
C 0.865 -2.477 -0.350
H -0.094 4.225 0.788
C 1.714 -2.768 0.700
H -2.204 1.679 -1.914
F -2.550 -1.851 1.213
C -1.425 -1.408 1.765
O 3.578 -0.588 -0.513
O -0.303 -1.786 -0.289
H 2.012 1.389 -2.508
N 3.199 -3.828 -0.710
H -3.040 0.364 0.402
O -0.297 1.050 -2.192
C -0.906 0.518 0.092
H -2.469 -0.411 -1.073
O 1.322 0.515 -0.720
H -2.682 1.721 2.463
H 0.810 3.188 -0.302
C 2.274 0.745 -1.686
C 1.259 -2.960 -1.586
C -2.210 2.478 1.841
F -1.748 -0.513 2.700
H -0.934 3.467 -0.578
C -2.354 0.469 -0.434
C 0.025 0.726 -1.080
N 3.432 0.236 -1.622
P -0.534 1.944 1.326
H 0.652 -2.810 -2.469
H 0.483 -0.642 1.258
H -2.066 3.367 2.456
N 2.405 -3.614 -1.750
H 1.517 -2.487 1.724
H 4.461 -0.948 -0.631
O -2.733 1.645 -1.111

CP(C)/C(CO)=C(\CCO)c1c(C#N)ncc(S(C)(=O)=O)c1C=O, C15H19N2O5PS

Rotational constants (GHz): 0.378, 0.131, 0.125

43
CP(C)/C(CO)=C(\CCO)c1c(C#N)ncc(S(C)(=O)=O)c1C=O C15H19N2O5PS
H -0.796 1.562 3.636
N -2.915 1.906 0.629
H -3.025 -0.144 1.657
C 0.220 0.125 0.674
H 2.241 0.748 0.304
H -0.485 -2.251 5.014
N -1.709 1.089 -2.446
H 2.059 3.031 1.009
H 0.777 2.701 -0.163
C -0.967 0.510 -3.385
O 2.883 -0.854 -1.569
H -1.489 -2.487 1.446
H -1.818 -1.408 0.103
C 1.133 2.473 0.847
H 1.765 0.784 2.000
O -2.827 -1.059 1.883
C 0.161 -0.250 -3.088
H 3.028 -0.148 -3.819
O 0.119 -1.040 -5.551
C -0.199 0.195 -0.757
C 0.558 -0.413 -1.764
C -1.323 0.921 -1.178
O 0.156 2.819 1.814
H -0.137 3.718 1.656
C 1.756 -1.240 -1.376
C 2.427 -0.181 -4.724
O 1.359 -2.392 -3.865
S 0.973 -1.122 -4.406
H -0.220 -3.067 3.481
C -1.004 0.592 4.083
H -1.756 -2.207 3.776
H -2.051 0.333 3.938
H -1.288 0.624 -4.412
C -0.452 -0.617 1.580
H 2.135 0.812 -5.056
H -0.787 0.643 5.150
C -0.681 -2.195 3.943
H 2.948 -0.711 -5.519
C -1.655 -1.442 1.184
C -2.196 1.502 -0.183
P 0.117 -0.657 3.336
C 1.422 0.988 0.986
H 1.544 -2.192 -0.870

CP(C)[C@@H](CO)Sc1[nH]nnc1[C@@H](Sc1nnco1)[N+](=O)[O-], C9H13N6O4PS2

Rotational constants (GHz): 0.393, 0.140, 0.120

35
CP(C)[C@@H](CO)Sc1[nH]nnc1[C@@H](Sc1nnco1)[N+](=O)[O-] C9H13N6O4PS2
H 0.607 0.958 1.990
H 0.331 -1.424 2.883
H 2.133 1.753 1.558
C -0.379 0.216 -2.106
C -1.416 1.100 -1.527
H 2.579 -3.206 0.911
S 0.459 -1.301 0.146
H -1.676 1.886 -2.232
H 1.726 1.503 3.254
N -3.781 2.725 -1.220
N 1.155 -1.214 -2.518
C -5.795 2.435 -0.541
N -0.066 0.271 -3.427
C 2.236 -1.119 0.537
N -5.003 3.360 -0.942
H 4.044 -2.244 0.615
C 1.358 -1.548 3.228
S -2.871 0.146 -1.103
C -3.974 1.478 -0.953
P 2.552 -0.526 2.278
O 2.963 -2.758 -1.076
C 1.657 1.067 2.257
O 0.192 2.456 -0.543
H 1.634 -2.601 3.182
N 0.879 -0.592 -3.669
H 3.424 -3.591 -1.192
H 2.626 -0.335 -0.116
O -1.432 1.820 0.743
H 1.897 -1.898 -2.431
O -5.223 1.201 -0.513
C 0.404 -0.745 -1.500
C 3.009 -2.404 0.306
N -0.841 1.853 -0.315
H 1.412 -1.239 4.271
H -6.821 2.520 -0.234